**Electron affinities of radicals (calculated, gas phase, 298.15 K, ±0.02 eV)**

radical,anion,electron affinity (eV)
COC(=O)[CH]C(N)(O)S,COC(=O)[CH-]C(N)(O)S,2.358
COC(=O)CC(N)(O)[S],COC(=O)CC(N)(O)[S-],2.622
COC([NH])(O)CCC#N,COC([NH-])(O)CCC#N,2.269
COC(N)([O])CCC#N,COC(N)([O-])CCC#N,3.158
COC(N)(O)C[CH]C#N,COC(N)(O)C[CH-]C#N,1.887